Geometry, computed (isolated molecules, Å, at the energy minimum)

CO[C@@](O)(Br)CF, C3H6BrFO2:

13
CO[C@@](O)(Br)CF C3H6BrFO2
C -0.371 -1.899 0.502
O -0.524 -0.772 -0.365
C 0.199 0.320 -0.049
O 0.051 0.654 1.272
Br 2.177 -0.012 -0.391
C -0.220 1.432 -0.991
F 0.397 2.600 -0.598
H -0.756 -1.674 1.492
H 0.679 -2.179 0.561
H -0.946 -2.695 0.044
H 0.551 1.462 1.429
H -1.297 1.563 -0.894
H 0.060 1.200 -2.013

Rotational constants (GHz): 1.797, 1.764, 1.078

CO[C@@](O)(Br)Cc1ccc(C(F)(F)F)cc1, C10H10BrF3O2:

26
CO[C@@](O)(Br)Cc1ccc(C(F)(F)F)cc1 C10H10BrF3O2
C -3.175 -1.468 -1.193
O -1.979 -1.287 -0.447
C -0.916 -2.063 -0.802
O -1.199 -3.412 -0.893
Br -0.246 -1.483 -2.624
C 0.195 -1.877 0.216
C 0.631 -0.455 0.426
C -0.109 0.409 1.233
C 0.294 1.722 1.420
C 1.449 2.184 0.797
C 1.902 3.592 1.042
F 2.712 4.038 0.077
F 0.870 4.440 1.121
F 2.577 3.701 2.197
C 2.201 1.335 -0.004
C 1.789 0.021 -0.185
H -3.886 -0.756 -0.790
H -2.999 -1.256 -2.248
H -3.560 -2.479 -1.069
H -1.550 -3.607 -1.766
H -0.200 -2.296 1.143
H 1.029 -2.496 -0.103
H -1.011 0.050 1.710
H -0.286 2.388 2.043
H 3.097 1.697 -0.486
H 2.369 -0.640 -0.814

Rotational constants (GHz): 0.891, 0.179, 0.170

CO[C@@](O)(Br)Cc1ccncc1, C8H10BrNO2:

22
CO[C@@](O)(Br)Cc1ccncc1 C8H10BrNO2
C 2.523 -0.065 -2.740
O 1.155 -0.130 -2.359
C 0.887 0.015 -1.029
O 1.660 -0.782 -0.207
Br 1.237 1.934 -0.493
C -0.586 -0.298 -0.837
C -1.102 -0.102 0.559
C -1.886 0.997 0.889
C -2.352 1.133 2.191
N -2.092 0.261 3.168
C -1.339 -0.794 2.842
C -0.829 -1.019 1.570
H 3.093 -0.868 -2.275
H 2.534 -0.185 -3.817
H 2.946 0.903 -2.472
H 2.444 -0.300 0.066
H -1.142 0.310 -1.546
H -0.692 -1.344 -1.133
H -2.132 1.743 0.146
H -2.966 1.982 2.463
H -1.137 -1.497 3.640
H -0.225 -1.893 1.374

Rotational constants (GHz): 1.347, 0.442, 0.383